Computed positions (Å), relaxed molecules. Atoms in the order of the SMILES, hydrogens last

## O=C[C@@H](/C=C\CO)c1ccc(F)cc1

atom x y z
O1 -0.804 -2.493 -1.387
C2 -0.987 -1.356 -1.018
C3 0.029 -0.560 -0.210
C4 1.039 0.014 -1.186
C5 2.102 -0.609 -1.701
C6 2.621 -2.000 -1.475
O7 1.900 -2.809 -0.578
C8 -0.650 0.507 0.611
C9 -0.610 0.449 2.002
C10 -1.237 1.416 2.780
C11 -1.910 2.440 2.141
F12 -2.521 3.379 2.881
C13 -1.978 2.530 0.762
C14 -1.343 1.555 0.003
H15 -1.922 -0.831 -1.280
H16 0.533 -1.269 0.442
H17 0.853 1.034 -1.500
H18 2.711 -0.038 -2.394
H19 2.721 -2.483 -2.454
H20 3.631 -1.922 -1.070
H21 1.015 -2.954 -0.941
H22 -0.079 -0.359 2.487
H23 -1.208 1.384 3.859
H24 -2.516 3.346 0.304
H25 -1.387 1.624 -1.077

## CS[C@@H]1O[C@H]1CF

atom x y z
C1 -2.428 1.191 -0.702
S2 -0.687 1.283 -1.161
C3 -0.092 -0.044 -0.159
O4 0.169 0.217 1.229
C5 1.272 0.006 0.356
C6 2.085 -1.232 0.578
F7 1.283 -2.354 0.595
H8 -2.845 0.223 -0.967
H9 -2.944 1.967 -1.262
H10 -2.547 1.376 0.362
H11 -0.546 -1.011 -0.334
H12 1.861 0.897 0.155
H13 2.604 -1.175 1.534
H14 2.814 -1.345 -0.226